## Bond lengths and angles of C[C@@H]1N[C@@H]2[C@@H](S1)[C@@H](C#N)CC[C@@H]2C(=O)O (calculated, gas phase, atoms numbered as in the SMILES, hydrogens last)

bond: length (Å)
- C1-C2: 1.515
- C2-N3: 1.451
- N3-C4: 1.452
- C4-C5: 1.533
- C5-S6: 1.808
- C5-C7: 1.530
- C7-C8: 1.468
- C8#N9: 1.157
- C7-C10: 1.542
- C10-C11: 1.528
- C11-C12: 1.541
- C12-C13: 1.511
- C13=O14: 1.206
- C13-O15: 1.346
- S6-C2: 1.878
- C12-C4: 1.522

angle: value (degrees)
- C1-C2-N3: 112.7
- C1-C2-S6: 110.0
- N3-C2-S6: 107.5
- C2-N3-C4: 107.0
- N3-C4-C5: 107.9
- N3-C4-C12: 116.3
- C5-C4-C12: 111.8
- C4-C5-S6: 104.0
- C4-C5-C7: 110.6
- S6-C5-C7: 116.8
- C5-S6-C2: 91.7
- C5-C7-C8: 111.8
- C5-C7-C10: 107.4
- C8-C7-C10: 110.1